Calculated conformers (isolated molecules, atoms numbered as in the SMILES, hydrogens last, ±0.1 kcal/mol)

C#C[C@@H]1CC[C@@H](C#N)N1:

conformer: shape | relative energy (kcal/mol)
1: differs in other angles | 0.00
2: differs in other angles | 0.00
3: differs in other angles | 1.77

17
C#C[C@@H]1CC[C@@H](C#N)N1 conformer 1, 0.00 kcal/mol
C 1.07 3.05 1.04
C 0.76 1.91 0.79
C 0.40 0.53 0.50
C 0.92 0.00 -0.85
C -0.15 -1.01 -1.31
C -1.21 -0.98 -0.20
C -0.96 -2.04 0.80
N -0.74 -2.84 1.61
N -1.05 0.36 0.36
H 1.33 4.05 1.25
H 0.80 -0.11 1.31
H 1.91 -0.45 -0.74
H 1.00 0.83 -1.55
H 0.25 -2.01 -1.46
H -0.61 -0.68 -2.24
H -2.22 -1.11 -0.58
H -1.53 0.48 1.24

17
C#C[C@@H]1CC[C@@H](C#N)N1 conformer 2, 0.00 kcal/mol
C 0.38 -1.70 2.36
C 0.36 -0.64 1.78
C 0.35 0.63 1.03
C -1.04 0.94 0.47
C -1.09 0.15 -0.85
C 0.38 -0.27 -1.11
C 0.81 -0.07 -2.50
N 1.13 0.07 -3.60
N 1.15 0.57 -0.19
H 0.40 -2.62 2.88
H 0.72 1.43 1.67
H -1.10 2.00 0.27
H -1.83 0.66 1.15
H -1.72 -0.74 -0.78
H -1.46 0.76 -1.67
H 0.49 -1.34 -0.88
H 2.07 0.19 -0.03

17
C#C[C@@H]1CC[C@@H](C#N)N1 conformer 3, 1.77 kcal/mol
C 1.08 1.23 -2.53
C 0.82 1.20 -1.36
C 0.51 1.12 0.08
C 1.17 -0.12 0.71
C 0.21 -1.25 0.33
C -1.14 -0.52 0.06
C -2.23 -1.00 0.91
N -3.07 -1.38 1.61
N -0.93 0.92 0.27
H 1.31 1.27 -3.57
H 0.82 2.05 0.56
H 2.18 -0.29 0.35
H 1.20 0.02 1.79
H 0.54 -1.75 -0.58
H 0.11 -1.99 1.12
H -1.44 -0.67 -0.98
H -1.14 1.15 1.24

C#C[C@@H]1CC[C@H](C#N)N1:

1: differs in other angles | 0.00
2: differs in other angles | 0.11
3: differs in other angles | 1.49

17
C#C[C@@H]1CC[C@H](C#N)N1 conformer 1, 0.00 kcal/mol
C 0.79 -2.60 0.20
C 0.04 -1.70 0.46
C -0.83 -0.55 0.78
C -1.47 0.03 -0.48
C -0.33 0.86 -1.10
C 0.52 1.29 0.12
C 1.94 0.95 -0.06
N 3.06 0.69 -0.18
N -0.09 0.62 1.28
H 1.45 -3.40 -0.02
H -1.57 -0.84 1.51
H -1.84 -0.73 -1.15
H -2.30 0.68 -0.18
H 0.26 0.24 -1.76
H -0.69 1.71 -1.66
H 0.48 2.37 0.27
H 0.59 0.37 1.98

17
C#C[C@@H]1CC[C@H](C#N)N1 conformer 2, 0.11 kcal/mol
C 1.12 2.81 0.60
C 0.89 1.81 -0.02
C 0.63 0.56 -0.74
C -0.88 0.27 -0.90
C -0.99 -1.23 -0.64
C 0.07 -1.44 0.44
C -0.44 -1.01 1.76
N -0.83 -0.65 2.79
N 1.18 -0.63 -0.05
H 1.32 3.70 1.15
H 1.10 0.63 -1.72
H -1.44 0.82 -0.14
H -1.25 0.56 -1.88
H -0.69 -1.81 -1.52
H -1.98 -1.55 -0.33
H 0.38 -2.48 0.53
H 1.82 -0.37 0.68

17
C#C[C@@H]1CC[C@H](C#N)N1 conformer 3, 1.49 kcal/mol
C 2.26 -2.37 -1.08
C 1.59 -1.55 -0.51
C 0.78 -0.57 0.21
C -0.67 -1.01 0.46
C -1.46 0.32 0.52
C -0.40 1.40 0.22
C -0.93 2.54 -0.52
N -1.36 3.45 -1.09
N 0.59 0.67 -0.55
H 2.84 -3.09 -1.60
H 1.26 -0.37 1.18
H -1.01 -1.62 -0.38
H -0.76 -1.60 1.37
H -2.24 0.34 -0.23
H -1.92 0.49 1.49
H -0.00 1.78 1.17
H 1.46 1.18 -0.66

CC(C)[C@@H]1CN[C@@H]2SCC[C@H]21:

1: C1-C2-C4-C5 -63° | 0.00
2: C1-C2-C4-C5 -166° | 0.98
3: C1-C2-C4-C5 -60° | 1.36

CC(C)[C@@H]1CN[C@H]2SCC[C@H]21:

1: C1-C2-C4-C5 -178° | 0.00
2: C1-C2-C4-C5 -55° | 0.37
3: C1-C2-C4-C5 66° | 1.14
4: C1-C2-C4-C5 -63° | 1.34

C[S@@](=O)C/N=C/C=O:

1: C1-S2-C4-N5 -58°; S2-C4-N5-C6 -82°; N5-C6-C7-O8 176° | 0.00
2: C1-S2-C4-N5 -178°; S2-C4-N5-C6 89°; N5-C6-C7-O8 -179° | 1.68
3: C1-S2-C4-N5 64°; S2-C4-N5-C6 110°; N5-C6-C7-O8 -180° | 1.97

15
C[S@@](=O)C/N=C/C=O conformer 1, 0.00 kcal/mol
C -1.32 -1.30 1.29
S -0.71 -1.70 -0.35
O -1.39 -0.79 -1.30
C 0.99 -1.02 -0.15
N 0.90 0.37 0.18
C 0.73 1.16 -0.81
C 0.53 2.60 -0.51
O 0.42 3.44 -1.38
H -0.73 -1.84 2.03
H -1.25 -0.22 1.44
H -2.35 -1.63 1.31
H 1.48 -1.58 0.64
H 1.47 -1.22 -1.11
H 0.73 0.86 -1.85
H 0.50 2.86 0.56

15
C[S@@](=O)C/N=C/C=O conformer 2, 1.68 kcal/mol
C 2.30 0.63 1.39
S 1.53 0.16 -0.16
O 1.38 -1.32 -0.13
C -0.12 0.82 0.29
N -0.99 0.52 -0.81
C -1.59 -0.61 -0.76
C -2.45 -0.98 -1.91
O -3.07 -2.02 -1.94
H 2.31 1.72 1.48
H 1.77 0.17 2.22
H 3.32 0.26 1.36
H -0.39 0.31 1.22
H -0.02 1.89 0.43
H -1.52 -1.31 0.07
H -2.48 -0.25 -2.73

15
C[S@@](=O)C/N=C/C=O conformer 3, 1.97 kcal/mol
C 0.19 -2.33 -0.16
S 1.28 -1.09 -0.85
O 1.63 -1.53 -2.22
C 0.00 0.20 -1.07
N -0.51 0.60 0.20
C -0.21 1.77 0.62
C -0.70 2.19 1.95
O -0.46 3.28 2.41
H 0.80 -3.20 0.06
H -0.56 -2.58 -0.91
H -0.27 -1.94 0.74
H -0.78 -0.26 -1.68
H 0.50 0.99 -1.64
H 0.39 2.48 0.05
H -1.29 1.44 2.49

C[S@@](=O)C/N=C\C=O:

1: C1-S2-C4-N5 -56°; S2-C4-N5-C6 -77°; N5-C6-C7-O8 -179° | 0.00
2: C1-S2-C4-N5 -61°; S2-C4-N5-C6 -74°; N5-C6-C7-O8 -42° | 0.38

15
C[S@@](=O)C/N=C\C=O conformer 1, 0.00 kcal/mol
C -0.67 0.32 -2.15
S 0.84 0.53 -1.22
O 0.60 1.64 -0.26
C 0.73 -1.01 -0.23
N -0.52 -1.04 0.48
C -0.66 -0.32 1.53
C 0.35 0.50 2.26
O 0.02 1.11 3.25
H -0.60 -0.58 -2.76
H -0.75 1.20 -2.80
H -1.51 0.27 -1.47
H 1.63 -0.99 0.40
H 0.80 -1.84 -0.93
H -1.64 -0.32 2.00
H 1.38 0.53 1.89

15
C[S@@](=O)C/N=C\C=O conformer 2, 0.38 kcal/mol
C -1.01 -0.09 -2.05
S 0.01 -1.12 -0.98
O 1.34 -0.45 -0.92
C -0.83 -0.72 0.61
N -0.70 0.69 0.83
C 0.45 1.12 1.18
C 1.67 0.33 1.56
O 1.64 -0.66 2.26
H -2.03 -0.46 -2.04
H -0.96 0.94 -1.69
H -0.58 -0.17 -3.04
H -0.34 -1.36 1.34
H -1.87 -1.00 0.49
H 0.57 2.20 1.23
H 2.63 0.76 1.21